# Deprotonation enthalpies of CC(C)C(N)C(=O)OCF (calculated, gas phase, 298.15 K, machine-learned potential, ±2 kJ/mol)

ion formed: atom, deprotonation enthalpy (kJ/mol)
CC(C)[C-](N)C(=O)OCF: C, 1510.7
CC(C)C([NH-])C(=O)OCF: N, 1585.9